Computed forces (±0.009 eV/Å), one bond to hydrogen stretched or pressed. Atoms in the order of the SMILES, hydrogens last

molecule	bond	relaxed length (Å)	length (Å)	force on H, away from its neighbour (eV/Å)	energy above the relaxed shape (eV)
C=CC[C@H](CC=O)c1ccc(C(F)(F)F)cc1	C4–H23	1.092	1.201	-2.581	0.157